**Conformers of N#CC/C=C/C=C/C=C\Cc1ccccc1, computed (isolated molecules, atoms numbered as in the SMILES, hydrogens last, ±0.4 kJ/mol)**

conformer,shape,energy above the lowest (kJ/mol)
1,C2-C3-C4-C5 1°; C4-C5-C6-C7 -180°; C6-C7-C8-C9 180°; C8-C9-C10-C11 110°; C9-C10-C11-C12 -54°,0.00
2,C2-C3-C4-C5 124°; C4-C5-C6-C7 -180°; C6-C7-C8-C9 179°; C8-C9-C10-C11 -110°; C9-C10-C11-C12 55°,3.05
3,C2-C3-C4-C5 124°; C4-C5-C6-C7 -179°; C6-C7-C8-C9 -179°; C8-C9-C10-C11 112°; C9-C10-C11-C12 -58°,3.17
4,C2-C3-C4-C5 -122°; C4-C5-C6-C7 -179°; C6-C7-C8-C9 -179°; C8-C9-C10-C11 -118°; C9-C10-C11-C12 -121°,3.28
5,C2-C3-C4-C5 -123°; C4-C5-C6-C7 -179°; C6-C7-C8-C9 -179°; C8-C9-C10-C11 -62°; C9-C10-C11-C12 145°,7.56